Geometry and vibrations (computed, gas phase, Å, at the energy minimum):

NC(=O)CC(=O)OC[SiH3], C4H9NO3Si:

Harmonic vibrations (cm^-1): 22, 46, 60, 102, 125, 190, 216, 317, 348, 386, 426, 508, 516, 570, 612, 630, 708, 730, 816, 865, 890, 938, 952, 959, 970, 975, 1033, 1132, 1198, 1236, 1250, 1310, 1382, 1384, 1452, 1481, 1622, 1768, 1782, 2263, 2273, 2277, 3054, 3059, 3104, 3159, 3562, 3714
Zero-point energy: 349.2 kJ/mol
Entropy at 298.15 K (vibrations below 60 cm^-1 counted as 60): 435.2 J/(mol K)
Rotational constants (GHz): 3.969, 0.526, 0.478

18
NC(=O)CC(=O)OC[SiH3] C4H9NO3Si
O -0.59 0.69 3.75
H 0.32 -1.34 1.96
H -2.95 0.25 3.08
H 0.03 -1.02 -2.24
H 1.67 0.42 -4.31
H -2.52 -0.40 1.52
C 0.39 -0.03 -1.96
C -0.35 -0.31 0.25
H -0.42 0.67 -2.17
H 0.96 0.29 1.83
O -1.45 -0.58 -0.17
Si 1.97 0.43 -2.87
H 3.03 -0.56 -2.57
O 0.68 -0.01 -0.54
C -0.97 0.16 2.72
C 0.06 -0.31 1.70
N -2.26 -0.10 2.44
H 2.41 1.77 -2.45

NC(=O)COC(=O)CBr, C4H6BrNO3:

Harmonic vibrations (cm^-1): 31, 45, 60, 76, 161, 290, 299, 325, 368, 482, 510, 538, 596, 665, 698, 777, 859, 878, 923, 1046, 1066, 1097, 1142, 1240, 1290, 1312, 1383, 1408, 1467, 1472, 1626, 1778, 1814, 3109, 3125, 3173, 3211, 3596, 3735
Zero-point energy: 285.1 kJ/mol
Entropy at 298.15 K (vibrations below 60 cm^-1 counted as 60): 425.2 J/(mol K)
Rotational constants (GHz): 2.092, 0.603, 0.510

15
NC(=O)COC(=O)CBr C4H6BrNO3
N -0.54 -0.04 1.95
O 0.77 0.25 -0.38
C -0.17 0.01 -1.31
H 2.20 -0.70 0.69
C 0.36 -1.01 1.70
O 0.57 -1.96 2.43
C -0.56 1.28 -2.01
H 0.31 1.86 -2.30
Br -1.58 2.39 -0.79
H -1.20 1.05 -2.85
C 1.17 -0.87 0.42
H 1.07 -1.80 -0.14
H -0.67 0.74 1.34
H -1.09 -0.11 2.79
O -0.64 -1.07 -1.55

NC(=O)COC(=O)CC(N)=O, C5H8N2O4:

Harmonic vibrations (cm^-1): 25, 41, 75, 82, 123, 181, 238, 291, 304, 333, 400, 464, 503, 512, 529, 556, 575, 647, 679, 720, 786, 876, 883, 894, 976, 1050, 1072, 1106, 1118, 1182, 1266, 1302, 1326, 1386, 1417, 1422, 1460, 1470, 1635, 1654, 1758, 1770, 1815, 3078, 3107, 3141, 3172, 3520, 3611, 3696, 3751
Zero-point energy: 382.7 kJ/mol
Entropy at 298.15 K (vibrations below 60 cm^-1 counted as 60): 445.3 J/(mol K)
Rotational constants (GHz): 2.247, 0.657, 0.561

19
NC(=O)COC(=O)CC(N)=O C5H8N2O4
H -0.84 2.81 1.16
O 1.74 3.06 1.74
C -0.34 -1.95 -0.43
N -0.63 -3.20 -0.84
N 1.51 0.80 1.64
H 2.36 0.67 2.15
C -0.13 2.25 0.55
C 1.14 2.06 1.37
O 0.42 0.95 -1.72
H 1.02 -0.01 1.28
H -2.10 -0.80 -0.81
C -1.08 -0.85 -1.18
O 0.42 -1.72 0.49
H -1.09 -1.06 -2.25
O -0.78 1.03 0.19
H -0.17 -3.97 -0.39
H -1.20 -3.38 -1.65
C -0.38 0.47 -0.97
H 0.13 2.83 -0.34

NC(=O)COC(=O)CC1CC1, C7H11NO3:

Harmonic vibrations (cm^-1): 37, 39, 52, 73, 89, 156, 259, 298, 311, 331, 362, 413, 494, 517, 551, 650, 664, 733, 787, 824, 841, 857, 876, 916, 968, 1016, 1047, 1051, 1072, 1085, 1096, 1139, 1150, 1205, 1222, 1249, 1281, 1305, 1328, 1381, 1403, 1420, 1467, 1472, 1477, 1519, 1620, 1777, 1811, 3060, 3105, 3124, 3140, 3151, 3169, 3179, 3228, 3245, 3602, 3741
Zero-point energy: 475.1 kJ/mol
Entropy at 298.15 K (vibrations below 60 cm^-1 counted as 60): 451.0 J/(mol K)
Rotational constants (GHz): 2.019, 0.664, 0.566

22
NC(=O)COC(=O)CC1CC1 C7H11NO3
H -3.44 -0.90 0.67
O 3.97 0.93 0.32
C -1.68 0.10 -0.22
N 1.80 1.33 0.82
C 0.41 -1.21 -0.62
H -1.37 -1.35 -1.77
H 0.83 1.18 0.60
H -3.66 0.88 0.39
H -1.50 0.96 -0.84
H 2.84 -0.97 -1.10
C 2.79 0.79 0.08
C -1.70 0.34 1.27
C -2.98 0.06 0.53
H -1.31 -0.45 1.91
O 0.94 -0.14 -1.25
C 2.36 -0.00 -1.14
H 2.68 0.54 -2.03
H -1.54 1.34 1.64
H 2.05 1.84 1.65
C -1.10 -1.20 -0.73
H -1.47 -2.04 -0.15
O 1.06 -2.03 -0.03